Calculated enthalpies of homolysis (gas phase, 298.15 K, from a machine-learned potential, ±1.9 kJ/mol)

CC1CCC(=O)CC1:

bond: radicals formed, enthalpy of homolysis (kJ/mol)
C-H: [CH2]C1CCC(=O)CC1 + [H], 427
C-H: CC1[CH]CC(=O)CC1 + [H], 414
C-H: C[C]1CCC(=O)CC1 + [H], 409
C-H: CC1C[CH]C(=O)CC1 + [H], 382
C-C: [CH3] + O=C1CC[CH]CC1, 375

C#CCNC(=O)C(N)N:

C-H: [C]#CCNC(=O)C(N)N + [H], 559
C-C: [C]#C + [CH2]NC(=O)C(N)N, 483
N-H: C#CC[N]C(=O)C(N)N + [H], 466
N-H: C#CCNC(=O)C([NH])N + [H], 421
C-N: C#CC[NH] + NC(N)[C]=O, 417
C-N: C#C[CH2] + [NH]C(=O)C(N)N, 359
C-C: C#CCN[C]=O + N[CH]N, 350
C-H: C#C[CH]NC(=O)C(N)N + [H], 342
C-H: C#CCNC(=O)[C](N)N + [H], 342
C-N: C#CCNC(=O)[CH]N + [NH2], 318

C=CC1CCN(S)C1:

C-H: [CH]=CC1CCN(S)C1 + [H], 466
C-H: C=[C]C1CCN(S)C1 + [H], 452
C-C: [CH]=C + SN1C[CH]CC1, 411
C-H: C=CC1[CH]CN(S)C1 + [H], 409
C-H: C=CC1[CH]N(S)CC1 + [H], 385
C-H: C=CC1C[CH]N(S)C1 + [H], 383
C-H: C=C[C]1CCN(S)C1 + [H], 344
S-H: C=CC1CCN([S])C1 + [H], 286
N-S: C=CC1CC[N]C1 + [SH], 248

CC(=O)OBCCO:

B-O: CC([O])=O + [BH]CCO, 570
O-H: CC(=O)OBCC[O] + [H], 445
B-H: CC(=O)O[B]CCO + [H], 445
C-B: [BH]OC(C)=O + [CH2]CO, 442
C-H: [CH2]C(=O)OBCCO + [H], 410
C-H: CC(=O)OB[CH]CO + [H], 393
C-O: [CH2]CBOC(C)=O + [OH], 390
C-C: [CH3] + O=[C]OBCCO, 386
C-H: CC(=O)OBC[CH]O + [H], 373
C-O: C[C]=O + [O]BCCO, 363
C-C: [CH2]BOC(C)=O + [CH2]O, 337

CC(Br)[N+](=O)[O-]:

C-H: [CH2]C(Br)[N+](=O)[O-] + [H], 423
C-H: C[C](Br)[N+](=O)[O-] + [H], 392
C-C: [CH3] + O=[N+]([O-])[CH]Br, 370
C-Br: C[CH][N+](=O)[O-] + [Br], 257
C-N: C[CH]Br + O=[N+][O-], 230

CC#Cc1ccco1:

C-C: [C]#CC + [c]1ccco1, 614
C-H: CC#Cc1[c]cco1 + [H], 504
C-H: CC#Cc1c[c]co1 + [H], 502
C-H: CC#Cc1cc[c]o1 + [H], 501
C-C: [CH3] + [C]#Cc1ccco1, 495
C-H: [CH2]C#Cc1ccco1 + [H], 366